Vibrations of N=C(N)Cc1ccc([N+](=O)[O-])cc1, C8H9N3O2 (calculated, gas phase, harmonic):

Vibrational wavenumbers, cm⁻¹: 15, 42, 54, 64, 143, 212, 298, 323, 353, 410, 418, 435, 486, 512, 528, 563, 620, 640, 682, 716, 760, 823, 851, 855, 863, 878, 906, 954, 987, 1000, 1036, 1119, 1134, 1137, 1165, 1197, 1202, 1227, 1315, 1339, 1349, 1386, 1434, 1451, 1478, 1535, 1587, 1636, 1650, 1655, 1713, 3056, 3109, 3185, 3188, 3235, 3235, 3516, 3576, 3694
Zero-point energy: 448.2 kJ/mol
Entropy at 298.15 K (vibrations below 60 cm^-1 counted as 60): 451.2 J/(mol K)
Rotational constants (GHz): 2.288, 0.370, 0.348